## Conformers (calculated, gas phase, atoms numbered as in the SMILES, hydrogens last, ±0.4 kJ/mol)

### CP(C)[C@H]([C@H]1C[C@@H](C(N)=O)N[C@@H]1C=O)C(F)(F)F

conformer	shape	relative energy (kJ/mol)
1	C1-P2-C4-C5 102°; P2-C4-C5-C6 -50°; C6-C7-C8-N9 -76°; C7-C8-N9-H30 -10°; N11-C12-C13-O14 159°; hydrogen bond N11-H···O10 2.15 Å	0.0
2	C1-P2-C4-C5 100°; P2-C4-C5-C6 -59°; C6-C7-C8-N9 144°; C7-C8-N9-H30 -8°; N11-C12-C13-O14 -146°	3.9
3	C1-P2-C4-C5 -151°; P2-C4-C5-C6 -59°; C6-C7-C8-N9 151°; C7-C8-N9-H30 176°; N11-C12-C13-O14 -143°	5.4
4	C1-P2-C4-C5 104°; P2-C4-C5-C6 -61°; C6-C7-C8-N9 -105°; C7-C8-N9-H30 -179°; N11-C12-C13-O14 -135°	5.8
5	C1-P2-C4-C5 163°; P2-C4-C5-C6 57°; C6-C7-C8-N9 101°; C7-C8-N9-H30 2°; N11-C12-C13-O14 4°; hydrogen bond N11-H···O14 2.18 Å	7.2

### CP(C)[C@H]([C@@H]1C[C@H](C(N)=O)N[C@H]1C=O)C(F)(F)F

conformer	shape	relative energy (kJ/mol)
1	C1-P2-C4-C5 -150°; P2-C4-C5-C6 67°; C6-C7-C8-N9 -99°; C7-C8-N9-H30 1°; N11-C12-C13-O14 -4°	0.0
2	C1-P2-C4-C5 -163°; P2-C4-C5-C6 176°; C6-C7-C8-N9 -100°; C7-C8-N9-H30 176°; N11-C12-C13-O14 -1°	1.0
3	C1-P2-C4-C5 -155°; P2-C4-C5-C6 91°; C6-C7-C8-N9 -101°; C7-C8-N9-H30 -4°; N11-C12-C13-O14 -5°	3.6
4	C1-P2-C4-C5 -66°; P2-C4-C5-C6 -93°; C6-C7-C8-N9 -105°; C7-C8-N9-H30 -4°; N11-C12-C13-O14 6°; hydrogen bond N11-H···O14 2.21 Å	5.4

### CP(C)[C@H]([C@@H]1C[C@H](C(N)=O)N[C@@H]1C=O)C(F)(F)F

conformer	shape	relative energy (kJ/mol)
1	C1-P2-C4-C5 -159°; P2-C4-C5-C6 164°; C6-C7-C8-N9 -110°; C7-C8-N9-H30 177°; N11-C12-C13-O14 -112°	0.0
2	C1-P2-C4-C5 -168°; P2-C4-C5-C6 175°; C6-C7-C8-N9 -86°; C7-C8-N9-H30 172°; N11-C12-C13-O14 -11°; hydrogen bond N9-H···O14 2.00 Å	2.3
3	C1-P2-C4-C5 166°; P2-C4-C5-C6 51°; C6-C7-C8-N9 -98°; C7-C8-N9-H30 171°; N11-C12-C13-O14 -7°; hydrogen bond N9-H···O14 2.15 Å	6.2
4	C1-P2-C4-C5 123°; P2-C4-C5-C6 55°; C6-C7-C8-N9 -99°; C7-C8-N9-H30 171°; N11-C12-C13-O14 -5°; hydrogen bond N9-H···O14 2.19 Å	9.1
5	C1-P2-C4-C5 -79°; P2-C4-C5-C6 -93°; C6-C7-C8-N9 -89°; C7-C8-N9-H30 13°; N11-C12-C13-O14 -5°; hydrogen bond N9-H···O14 2.02 Å	12.1